**Calculated enthalpies of isomers (isolated molecules, 298.15 K)**

C7H8FN (±0.8 kJ/mol):

| isomer | enthalpy above the lowest of these (kJ/mol) |
| --- | --- |
| N#CC/C(=C\F)C1CC1 | 0.0 |
| N#CC/C(=C/F)C1CC1 | 4.5 |

C6H7N3 (±1.7 kJ/mol):

| isomer | enthalpy above the lowest of these (kJ/mol) |
| --- | --- |
| N#C[C@@H]1CCN(C#N)C1 | 64.9 |
| N/N=C/c1ccncc1 | 79.8 |
| N#Cc1ccc(CN)[nH]1 | 0.0 |
| CN(/C=C/C#N)CC#N | 98.6 |
| N#CC/C=N/CCC#N | 67.0 |
| CN=C(CC#N)CC#N | 77.4 |

C14H15NOS (±1.1 kJ/mol):

| isomer | enthalpy above the lowest of these (kJ/mol) |
| --- | --- |
| C/N=C(\Cc1cccs1)c1ccc(OC)cc1 | 0.0 |
| C/N=C(/Cc1cccs1)c1ccc(OC)cc1 | 3.2 |